Computed vibrations (isolated molecules, harmonic):

O=C(N[C@@H]1CCCCN1)c1ccns1, C9H13N3OS:

Vibrational wavenumbers, cm⁻¹: 35, 46, 61, 93, 139, 176, 225, 250, 278, 343, 349, 400, 456, 464, 503, 514, 533, 594, 598, 689, 757, 779, 811, 828, 838, 855, 866, 868, 910, 935, 941, 961, 983, 1047, 1074, 1088, 1116, 1134, 1151, 1172, 1194, 1234, 1254, 1271, 1292, 1312, 1328, 1346, 1365, 1372, 1386, 1392, 1406, 1444, 1479, 1491, 1497, 1501, 1509, 1518, 1569, 1736, 3013, 3020, 3025, 3033, 3040, 3078, 3089, 3099, 3116, 3210, 3246, 3461, 3586
Zero-point energy: 585 kJ/mol
Entropy at 298.15 K (vibrations below 60 cm^-1 counted as 60): 470.4 J/(mol K)
Rotational constants (GHz): 1.836, 0.273, 0.250

O[C@@H]1CCOC[C@@H](C(F)(F)F)C1, C7H11F3O2:

Vibrational wavenumbers, cm⁻¹: 62, 72, 144, 173, 184, 227, 262, 276, 305, 356, 396, 422, 444, 472, 516, 574, 591, 657, 725, 802, 847, 857, 909, 926, 977, 991, 1037, 1065, 1110, 1128, 1134, 1150, 1185, 1217, 1221, 1246, 1264, 1305, 1313, 1332, 1353, 1384, 1388, 1400, 1409, 1421, 1434, 1448, 1470, 1485, 1512, 1518, 3015, 3026, 3027, 3032, 3068, 3081, 3092, 3094, 3111, 3120, 3848
Zero-point energy: 488 kJ/mol
Entropy at 298.15 K (vibrations below 60 cm^-1 counted as 60): 432.2 J/(mol K)
Rotational constants (GHz): 1.521, 0.669, 0.552

C#C[C@@H]1O[C@@]23CC[C@H]2CNCC[C@@H]13, C11H15NO:

Vibrational wavenumbers, cm⁻¹: 66, 111, 146, 160, 198, 242, 270, 279, 339, 372, 414, 442, 458, 494, 534, 542, 624, 640, 671, 681, 758, 778, 834, 868, 879, 916, 922, 934, 960, 972, 981, 1028, 1044, 1075, 1085, 1100, 1116, 1142, 1155, 1177, 1191, 1215, 1236, 1240, 1251, 1258, 1269, 1300, 1303, 1326, 1338, 1364, 1384, 1392, 1410, 1437, 1474, 1477, 1488, 1500, 1504, 1507, 2169, 2974, 2982, 3028, 3046, 3056, 3066, 3073, 3073, 3079, 3081, 3098, 3131, 3143, 3462, 3541
Zero-point energy: 636 kJ/mol
Entropy at 298.15 K (vibrations below 60 cm^-1 counted as 60): 430.7 J/(mol K)
Rotational constants (GHz): 1.281, 0.739, 0.547

CC[C@@H]1C[C@@H]1CCl, C6H11Cl:

Vibrational wavenumbers, cm⁻¹: 64, 79, 171, 200, 233, 324, 335, 428, 530, 738, 765, 798, 824, 866, 905, 970, 982, 1024, 1054, 1072, 1115, 1139, 1149, 1203, 1239, 1256, 1292, 1306, 1348, 1414, 1416, 1442, 1491, 1498, 1507, 1509, 1515, 3036, 3042, 3078, 3096, 3112, 3116, 3135, 3149, 3153, 3175, 3230
Zero-point energy: 416 kJ/mol
Entropy at 298.15 K (vibrations below 60 cm^-1 counted as 60): 375.3 J/(mol K)
Rotational constants (GHz): 3.490, 1.223, 0.988

OB(O)c1[nH]nnc1C(F)(F)F, C3H3BF3N3O2:

Vibrational wavenumbers, cm⁻¹: 11, 59, 152, 156, 169, 194, 312, 329, 403, 417, 499, 533, 568, 573, 618, 629, 644, 686, 745, 760, 776, 1013, 1022, 1042, 1085, 1113, 1152, 1203, 1223, 1247, 1313, 1349, 1407, 1466, 1508, 1630, 3640, 3858, 3868
Zero-point energy: 236 kJ/mol
Entropy at 298.15 K (vibrations below 60 cm^-1 counted as 60): 420.9 J/(mol K)
Rotational constants (GHz): 1.330, 0.805, 0.549